Deprotonation enthalpies of CC(=O)C1CCCC1C(F)(F)F, computed (isolated molecules, 298.15 K, ±0.5 kcal/mol):

{"ion_formed": "[CH2-]C(=O)C1CCCC1C(F)(F)F", "atom": "C", "deprotonation_enthalpy_kcal_per_mol": 359.2}
{"ion_formed": "CC(=O)[C-]1CCCC1C(F)(F)F", "atom": "C", "deprotonation_enthalpy_kcal_per_mol": 359.7}